Bond lengths and angles (computed, gas phase, atoms numbered as in the SMILES, hydrogens last):

**O=[N+]([O-])c1ccc(/C(=C\[SiH3])C2CC2)cc1**

bond: length (Å)
- O1=N2: 1.222
- N2-O3: 1.222
- N2-C4: 1.468
- C4:C5: 1.385
- C5:C6: 1.388
- C6:C7: 1.397
- C7-C8: 1.485
- C8=C9: 1.345
- C9-Si10: 1.861
- C8-C11: 1.490
- C11-C12: 1.496
- C12-C13: 1.505
- C7:C14: 1.398
- C14:C15: 1.386
- C15:C4: 1.387
- C13-C11: 1.509

angle: value (degrees)
- O1-N2-O3: 124.8
- O1-N2-C4: 117.6
- O3-N2-C4: 117.6
- N2-C4-C5: 118.9
- N2-C4-C15: 118.8
- C5-C4-C15: 122.2
- C4-C5-C6: 118.4
- C5-C6-C7: 121.0
- C6-C7-C8: 120.3
- C6-C7-C14: 118.9
- C8-C7-C14: 120.8
- C7-C8-C9: 121.8
- C7-C8-C11: 114.7
- C9-C8-C11: 123.5

**O=[N+]([O-])c1ccc(/C=C(/C(F)F)C2CC2)cc1**

bond: length (Å)
- O1=N2: 1.222
- N2-O3: 1.222
- N2-C4: 1.467
- C4:C5: 1.386
- C5:C6: 1.387
- C6:C7: 1.400
- C7-C8: 1.468
- C8=C9: 1.343
- C9-C10: 1.501
- C10-F11: 1.353
- C10-F12: 1.368
- C9-C13: 1.483
- C13-C14: 1.509
- C14-C15: 1.497
- C7:C16: 1.400
- C16:C17: 1.386
- C17:C4: 1.386
- C15-C13: 1.514

angle: value (degrees)
- O1-N2-O3: 124.8
- O1-N2-C4: 117.6
- O3-N2-C4: 117.6
- N2-C4-C5: 118.9
- N2-C4-C17: 118.9
- C5-C4-C17: 122.2
- C4-C5-C6: 118.7
- C5-C6-C7: 120.8
- C6-C7-C8: 122.7
- C6-C7-C16: 118.7
- C8-C7-C16: 118.6
- C7-C8-C9: 126.8
- C8-C9-C10: 118.8
- C8-C9-C13: 124.5